## Bonds broken and formed, calculated (gas phase, 298.15 K, bond dissociation enthalpies in kcal/mol, ±0.6 kcal/mol)

N=C(C[N+](=O)[O-])OCc1ccc(N)cc1 + CCl -> CC(=N)OCc1ccc(N)cc1 + O=[N+]([O-])CCl: ΔH 2.7 kcal/mol
  broken: C-C in N=C(C[N+](=O)[O-])OCc1ccc(N)cc1 90.7, C-Cl in CCl 83.6
  formed: C-C in CC(=N)OCc1ccc(N)cc1 94.4, C-Cl in O=[N+]([O-])CCl 77.2